Reaction energies (computed, isolated molecules, 298.15 K, ±2 to 4 kJ/mol):

reaction: type | heat of reaction (kJ/mol)
NCCC=C=O + methane, C -> ketene, C=C=O + CCCN: exchange of groups with methane | 8.6
NCCC=C=O + chlorine, ClCl -> NCC(Cl)C=C=O + hydrogen chloride, Cl: chlorination of a saturated carbon | -128.9
NCCC=C=O + chlorine, ClCl -> NC(Cl)CC=C=O + hydrogen chloride, Cl: chlorination of a saturated carbon | -153.4
NCCC=C=O + methane, C -> CC=C=O + ethylamine, CCN: exchange of groups with methane | 15.7
Nc1ccc(C(=C=O)Cc2ccncc2)cc1 + nitric acid, O[N+](=O)[O-] -> Nc1ccc(C(=C=O)Cc2ccncc2)cc1[N+](=O)[O-] + water, O: nitration of the aromatic ring with nitric acid | -135.5
Nc1ccc(C(=C=O)Cc2ccncc2)cc1 + nitric acid, O[N+](=O)[O-] -> Nc1ccc(C(=C=O)Cc2ccncc2)c([N+](=O)[O-])c1 + water, O: nitration of the aromatic ring with nitric acid | -111.7
Nc1ccc(C(=C=O)Cc2ccncc2)cc1 + methane, C -> CC(=C=O)c1ccc(N)cc1 + Cc1ccncc1: exchange of groups with methane | 11.9
Nc1ccc(C(=C=O)Cc2ccncc2)cc1 + chlorine, ClCl -> Nc1ccc(C(=C=O)Cc2ccncc2)cc1Cl + hydrogen chloride, Cl: chlorination of the aromatic ring | -127.6
Nc1ccc(C(=C=O)Cc2ccncc2)cc1 + chlorine, ClCl -> Nc1ccc(C(=C=O)C(Cl)c2ccncc2)cc1 + hydrogen chloride, Cl: chlorination of a saturated carbon | -116.1
Nc1ccc(C(=C=O)Cc2ccncc2)cc1 + methane, C -> Cc1ccc(N)cc1 + O=C=CCc1ccncc1: exchange of groups with methane | 27.8
Nc1ccc(C(=C=O)Cc2ccncc2)cc1 + chlorine, ClCl -> Nc1ccc(C(=C=O)Cc2ccnc(Cl)c2)cc1 + hydrogen chloride, Cl: chlorination of the aromatic ring | -129.8
O=C=C(Br)CCO + chlorine, ClCl -> O=C=C(Br)CC(O)Cl + hydrogen chloride, Cl: chlorination of a saturated carbon | -142.1
O=C=C(Br)CCO + hydrogen chloride, Cl -> O=C=C(Cl)CCO + hydrogen bromide, Br: exchange of bromine for chlorine | 9.1
O=C=C(Br)CCO -> C=CC(Br)=C=O + water, O: loss of water | 22.6
O=C=C(Br)CCO + chlorine, ClCl -> O=C=C(Br)C(Cl)CO + hydrogen chloride, Cl: chlorination of a saturated carbon | -122.6
O=C=C(Br)CCO + methane, C -> CC(Br)=C=O + ethanol, CCO: exchange of groups with methane | 12.5
O=C=C(Br)CCO + methane, C -> 1-propanol, CCCO + O=C=CBr: exchange of groups with methane | 22.7
O=C=C(Br)CCO -> O=C=C(Br)CC=O + hydrogen, [H][H]: loss of hydrogen from the alcohol | 78.8
O=C=C(C=O)Cc1ccc(Cl)cc1 + nitric acid, O[N+](=O)[O-] -> O=C=C(C=O)Cc1ccc(Cl)c([N+](=O)[O-])c1 + water, O: nitration of the aromatic ring with nitric acid | -97.6
O=C=C(C=O)Cc1ccc(Cl)cc1 + hydroxylamine, NO -> O=C=C(C=NO)Cc1ccc(Cl)cc1 + water, O: oxime formation | -43.9
O=C=C(C=O)Cc1ccc(Cl)cc1 + methanol, CO -> COC(O)C(=C=O)Cc1ccc(Cl)cc1: addition of methanol to the carbonyl group | -19.7
O=C=C(C=O)Cc1ccc(Cl)cc1 + methane, C -> CC(=C=O)C=O + Cc1ccc(Cl)cc1: exchange of groups with methane | 10.6
O=C=C(C=O)Cc1ccc(Cl)cc1 + hydrogen peroxide, OO -> O=C=C(Cc1ccc(Cl)cc1)C(=O)O + water, O: oxidation of the C(=O)-H group with hydrogen peroxide | -361.6
O=C=C(C=O)Cc1ccc(Cl)cc1 + water, O -> O=C=C(Cc1ccc(Cl)cc1)C(O)O: hydration of the carbonyl group | -0.4
O=C=C(C=O)Cc1ccc(Cl)cc1 + hydrogen, [H][H] -> O=C=C(CO)Cc1ccc(Cl)cc1: hydrogenation of the C=O bond | -44.7
O=C=C(C=O)Cc1ccc(Cl)cc1 + chlorine, ClCl -> O=C=C(C=O)Cc1ccc(Cl)c(Cl)c1 + hydrogen chloride, Cl: chlorination of the aromatic ring | -114.0
O=C=C(CC(=O)O)B(O)O + methanol, CO -> COC(=O)CC(=C=O)B(O)O + water, O: esterification with methanol | -31.5
O=C=C(CC(=O)O)B(O)O + methylamine, CN -> CNC(=O)CC(=C=O)B(O)O + water, O: condensation of the acid with methylamine | -46.6
O=C=C(CC(=O)O)B(O)O -> CC(=C=O)B(O)O + carbon dioxide, O=C=O: loss of carbon dioxide | -28.4
O=C=C(CC(=O)O)B(O)O + methane, C -> CCC(=C=O)B(O)O + formic acid, O=CO: exchange of groups with methane | 39.7
O=C=C(CC(=O)O)B(O)O + methane, C -> CC(=C=O)B(O)O + acetic acid, CC(=O)O: exchange of groups with methane | 9.6
O=C=C(CC(=O)O)B(O)O + chlorine, ClCl -> O=C=C(B(O)O)C(Cl)C(=O)O + hydrogen chloride, Cl: chlorination of a saturated carbon | -109.3
O=C=C(CC(=O)O)CC(F)F + methane, C -> CC(=C=O)CC(=O)O + CC(F)F: exchange of groups with methane | 7.1
O=C=C(CC(=O)O)CC(F)F + methanol, CO -> COC(=O)CC(=C=O)CC(F)F + water, O: esterification with methanol | -22.0
O=C=C(CC(=O)O)CC(F)F + methylamine, CN -> CNC(=O)CC(=C=O)CC(F)F + water, O: condensation of the acid with methylamine | -28.2
O=C=C(CC(=O)O)CC(F)F -> CC(=C=O)CC(F)F + carbon dioxide, O=C=O: loss of carbon dioxide | -29.0
O=C=C(CC(=O)O)CC(F)F + chlorine, ClCl -> O=C=C(CC(=O)O)CC(F)(F)Cl + hydrogen chloride, Cl: chlorination of a saturated carbon | -125.9
O=C=C(CC(=O)O)CC(F)F + chlorine, ClCl -> O=C=C(CC(=O)O)C(Cl)C(F)F + hydrogen chloride, Cl: chlorination of a saturated carbon | -109.5
O=C=C(CC(=O)O)CC(F)F + methane, C -> propionic acid, CCC(=O)O + O=C=CCC(F)F: exchange of groups with methane | 6.8